# Conformers of OB(O)c1cccc(/N=C/c2cccc3nn[nH]c23)c1 (computed, isolated molecules, atoms numbered as in the SMILES, hydrogens last, ±0.1 kcal/mol)

conformer: shape | energy above the lowest (kcal/mol)
1: H21-O1-B2-O3 -179°; O1-B2-O3-H22 1°; O1-B2-C4-C5 3°; C7-C8-N9-C10 141°; N9-C10-C11-C12 179° | 0.00
2: H21-O1-B2-O3 179°; O1-B2-O3-H22 0°; O1-B2-C4-C5 178°; C7-C8-N9-C10 -43°; N9-C10-C11-C12 178° | 0.35
3: H21-O1-B2-O3 0°; O1-B2-O3-H22 0°; O1-B2-C4-C5 0°; C7-C8-N9-C10 -41°; N9-C10-C11-C12 180° | 2.15
4: H21-O1-B2-O3 175°; O1-B2-O3-H22 175°; O1-B2-C4-C5 -28°; C7-C8-N9-C10 -43°; N9-C10-C11-C12 179° | 3.09
5: H21-O1-B2-O3 0°; O1-B2-O3-H22 1°; O1-B2-C4-C5 2°; C7-C8-N9-C10 143°; N9-C10-C11-C12 2° | 8.32